Geometry, calculated (gas phase, Å, at the energy minimum)

32
C12H17FO2
C 0.0825 0.5972 0.5817
H 2.6963 0.2815 -1.7947
H 0.3769 -1.7086 4.0515
H -1.3795 1.1513 -4.4524
H 2.8632 1.3318 -4.0470
C 0.5588 0.1241 -1.8354
O 1.4628 -0.2628 2.3518
H -2.5910 -0.0074 2.4183
H 1.1176 1.9728 -0.3416
C -0.5852 0.3763 -2.5967
H -1.5569 0.1071 -2.2027
H -0.9190 0.9844 0.3701
C -2.1988 -0.8841 1.8988
C 1.7991 0.4764 -2.3674
O 1.0160 1.6748 0.5664
H 2.0047 0.4825 2.0747
H -0.3189 -1.2394 -0.4491
H -2.8154 -1.7371 2.1803
H -0.2124 0.9029 2.6595
H -0.3518 -1.9641 1.6950
C 1.9064 1.0620 -3.6259
C -0.6534 -1.5213 3.7611
H -2.3252 -0.7241 0.8282
H 1.3908 -0.9240 -0.1608
H -1.2413 -2.4176 3.9581
C -0.5011 0.9587 -3.8547
C -0.7467 -1.1356 2.2894
F 0.8406 1.8526 -5.5614
C 0.7496 1.2919 -4.3446
C 0.1279 0.0793 2.0168
C 0.4480 -0.4636 -0.4558
H -1.0446 -0.7178 4.3886
SMILES: CC(C)[C@@H](O)[C@@H](O)Cc1ccc(F)cc1

32
C12H17FO2
H 0.0350 0.2101 2.0878
C 1.6569 1.9525 -1.3383
H 0.7884 2.5933 -1.5134
H -4.3792 -1.5097 2.2044
C -1.0454 -2.6589 0.6309
F -4.4266 -3.8295 1.0760
H -0.1145 -2.9944 0.1924
H 2.0891 1.5235 -3.4074
H 2.8415 3.4921 -0.3733
H -2.3646 -0.0484 2.3245
C -1.0983 -1.4121 1.2593
H 0.3934 -0.4654 -0.8511
C -2.1618 -3.4822 0.5655
C 2.9026 2.8237 -1.2286
H -2.1276 -4.4507 0.0891
H 0.8539 0.4724 -2.7278
C -2.3081 -1.0057 1.8229
H 1.0111 -1.0962 1.4220
C 0.2439 0.2573 -0.0427
C -3.3426 -3.0389 1.1353
H 0.3550 2.5454 0.9027
O -0.9084 1.0498 -0.3095
H 3.0354 3.4210 -2.1302
O 1.2272 2.1632 1.0437
H 2.3170 0.6659 0.2497
C -3.4409 -1.8142 1.7656
C 0.1031 -0.5085 1.2723
C 1.7889 0.9848 -2.5091
H 2.5552 0.2325 -2.3065
H 3.7907 2.1989 -1.1088
C 1.4161 1.2300 -0.0104
H -1.6863 0.4982 -0.1870
SMILES: CC(C)[C@@H](O)[C@H](O)Cc1ccc(F)cc1

24
C11H8F2N2O
H -2.1932 1.1163 2.3140
C 1.4415 0.9344 -2.1949
N -0.6446 -3.4904 1.6274
O 1.5125 -2.9546 1.2159
C 0.5372 1.5666 -1.3864
C -1.0528 -0.6484 1.8305
C 0.4238 -0.4657 -0.0788
C 0.3438 -2.6233 1.2689
C -1.4713 0.6832 1.6367
C -0.9690 1.4297 0.6043
H 0.6861 3.3419 -2.5940
H 1.7285 -2.0126 -0.8541
H -1.4463 -1.2142 2.6637
H 1.8674 1.4537 -3.0447
H -1.2945 2.4478 0.4595
F -1.1782 3.0808 -1.9531
C -0.0156 0.8644 -0.2790
C 0.1600 2.9723 -1.7156
H -1.6039 -3.2755 1.4328
N 1.8649 -0.3425 -2.0186
C -0.1197 -1.2228 0.9991
H -0.3819 -4.4530 1.7429
F 0.4320 3.8140 -0.6793
C 1.3733 -1.0024 -0.9970
SMILES: NC(=O)c1cccc2c(C(F)F)cncc12

20
C7H8N2O2S
H 3.5991 -0.0243 3.1734
C 1.4487 -0.4311 1.7734
C -0.5616 -0.7326 -1.2270
C -1.2617 0.4712 -1.2773
N 0.2983 -1.0157 -0.2497
C -0.9998 1.3681 -0.2361
C -2.3960 -0.4875 -3.5991
O 1.9158 -1.5280 1.9259
H -1.5034 2.3268 -0.1947
H -1.4090 -0.6388 -4.0292
H 2.8161 1.2911 4.0962
C 0.4692 -0.0841 0.6813
C 2.6650 0.3466 3.5872
O 1.7325 0.6252 2.5384
H -3.0979 -0.2505 -4.3942
N -0.1392 1.1038 0.7367
S -2.4155 0.9372 -2.5038
H -0.6871 -1.4950 -1.9829
H 2.2577 -0.3976 4.2668
H -2.7313 -1.3850 -3.0853
SMILES: COC(=O)c1ncc(SC)cn1

33
C11H20O2
O -1.6563 -0.7569 1.9615
H 2.7409 0.8835 0.2230
C -1.3124 0.1758 1.2617
H -3.3963 1.0704 2.8051
H -2.9543 0.5617 -0.8851
H -3.1590 2.3060 -0.7043
H -4.2116 2.0074 1.5425
C -1.5580 2.6443 1.5061
H 1.6719 -0.6724 -2.6815
O 2.6358 0.2591 -0.4977
H 1.3321 -2.3725 -3.0145
C 0.8330 -0.8682 0.6815
H -2.2258 3.4916 1.3474
C 1.3133 -1.6028 -2.2438
H 4.0558 -1.3654 -1.9700
C -3.5533 1.1592 1.7317
H 0.4863 -1.7383 1.2304
H 2.8882 -1.3129 0.8177
C -2.4864 1.4708 -0.5064
H 1.8050 -2.9359 -0.6394
C 3.6298 -2.2703 -1.5394
C -2.2338 1.3653 1.0013
C 2.1844 -0.9707 0.0476
C 2.2014 -2.0144 -1.0758
H 4.2648 -2.5846 -0.7105
H 0.2796 -1.4576 -1.9329
H -1.5671 1.6399 -1.0658
H -1.3438 2.5772 2.5730
H 3.6505 -3.0526 -2.2973
H 0.3322 1.0667 0.0491
H -4.0478 0.2503 1.3945
H -0.6266 2.8520 0.9809
C 0.0276 0.1940 0.6095
SMILES: CC(C)[C@@H](O)/C=C/C(=O)C(C)(C)C

22
C4H11BN2O4
H -2.4455 -0.2899 -0.6774
H -1.7088 -2.0057 1.7183
O 2.5253 1.5091 -1.8456
O -0.5948 1.5032 1.0543
C 0.1151 0.5268 0.7950
N -0.3052 -0.7411 0.8711
H -2.3877 -2.3397 -1.6881
H 2.8551 -0.4494 -0.7022
H -3.5511 -1.3921 0.1733
H 2.8274 -0.8004 0.8905
N 2.2533 -0.5344 0.1043
B 1.5675 1.7158 -0.8980
H 2.4711 2.1579 -2.5505
H 2.0060 1.3056 1.1620
C 1.5526 0.7229 0.3495
C -1.6815 -1.0708 1.1605
O -1.9750 -2.3124 -0.8246
C -2.5067 -1.2136 -0.0972
H 0.0540 2.6786 -0.2677
H 0.3314 -1.4302 0.4988
H -2.0916 -0.2741 1.7773
O 0.6890 2.7339 -1.0037
SMILES: N[C@@H](B(O)O)C(=O)NCCO